Bonds broken and formed, computed (gas phase, 298.15 K, bond dissociation enthalpies in kcal/mol, from a machine-learned potential, ±0.5 kcal/mol)

C=CC[SiH2]OC + OO (hydrogen peroxide) → C=CCO (allyl alcohol) + CO[SiH2]O; broken C-Si in C=CC[SiH2]OC 75.7, O-O in OO (hydrogen peroxide) 50.1; formed C-O in C=CCO (allyl alcohol) 79.2, Si-O in CO[SiH2]O 132.6; ΔH 125.8 - 211.8 = -86.0 kcal/mol